Conformers of C=CCC(=O)[C@H](O)F (calculated, gas phase, atoms numbered as in the SMILES, hydrogens last, ±0.4 kJ/mol)

{"conformer": "1", "shape": "C1-C2-C3-C4 -113°; C2-C3-C4-O5 -99°; C3-C4-C6-O7 -172°; C4-C6-O7-H15 -19°; hydrogen bond O7-H···O5 2.05 Å", "relative_energy_kj_per_mol": 0.0}
{"conformer": "2", "shape": "C1-C2-C3-C4 126°; C2-C3-C4-O5 6°; C3-C4-C6-O7 -172°; C4-C6-O7-H15 -20°; hydrogen bond O7-H···O5 2.05 Å", "relative_energy_kj_per_mol": 0.7}
{"conformer": "3", "shape": "C1-C2-C3-C4 -125°; C2-C3-C4-O5 -4°; C3-C4-C6-O7 -174°; C4-C6-O7-H15 -19°; hydrogen bond O7-H···O5 2.04 Å", "relative_energy_kj_per_mol": 0.7}
{"conformer": "4", "shape": "C1-C2-C3-C4 17°; C2-C3-C4-O5 -104°; C3-C4-C6-O7 -170°; C4-C6-O7-H15 -22°; hydrogen bond O7-H···O5 2.06 Å", "relative_energy_kj_per_mol": 2.7}
{"conformer": "5", "shape": "C1-C2-C3-C4 -112°; C2-C3-C4-O5 86°; C3-C4-C6-O7 -180°; C4-C6-O7-H15 -16°; hydrogen bond O7-H···O5 2.05 Å", "relative_energy_kj_per_mol": 4.9}

15
C=CCC(=O)[C@H](O)F conformer 1, 0.0 kJ/mol
C 0.3005 -1.3948 1.9080
C -0.0796 -0.1583 1.5936
C -1.0336 0.1682 0.4771
C -0.2913 0.9134 -0.6001
O -0.3142 2.1152 -0.7302
C 0.5374 0.0837 -1.5910
O 1.2913 0.8782 -2.3878
F -0.4156 -0.6181 -2.3314
H 0.9957 -1.5770 2.7140
H -0.0821 -2.2544 1.3736
H 0.3181 0.6862 2.1441
H -1.4478 -0.7486 0.0590
H -1.8398 0.8092 0.8297
H 1.1618 -0.6657 -1.1092
H 0.8992 1.7629 -2.3494

15
C=CCC(=O)[C@H](O)F conformer 2, 0.7 kJ/mol
C 2.7233 -0.4734 -0.3663
C 1.5355 -0.1918 -0.8949
C 0.2426 -0.6368 -0.2926
C -0.7224 0.4896 -0.0489
O -0.5467 1.6323 -0.4010
C -2.0040 0.1564 0.7311
O -2.8600 1.2055 0.7386
F -1.5628 -0.1469 2.0185
H 2.8108 -1.0451 0.5481
H 3.6374 -0.1361 -0.8317
H 1.4703 0.3952 -1.8017
H -0.2749 -1.3457 -0.9497
H 0.3979 -1.1604 0.6524
H -2.5118 -0.7355 0.3675
H -2.3352 1.9928 0.5307

15
C=CCC(=O)[C@H](O)F conformer 3, 0.7 kJ/mol
C -1.8643 -1.4188 -1.5605
C -1.4855 -0.3081 -0.9338
C -0.0565 0.0641 -0.7086
C 0.2753 0.3162 0.7360
O -0.5301 0.3043 1.6372
C 1.7331 0.6726 1.0675
O 1.9287 0.7407 2.4054
F 1.9382 1.9121 0.4613
H -1.1392 -2.1269 -1.9400
H -2.9085 -1.6496 -1.7095
H -2.2297 0.3787 -0.5523
H 0.6174 -0.7103 -1.0836
H 0.2098 0.9795 -1.2463
H 2.4567 -0.0062 0.6192
H 1.0545 0.8516 2.8079

15
C=CCC(=O)[C@H](O)F conformer 4, 2.7 kJ/mol
C 0.7965 -0.6170 -1.7946
C 0.2525 -1.4427 -0.9025
C 0.1069 -1.1541 0.5697
C 0.2607 0.3087 0.8629
O 1.2474 0.8041 1.3564
C -0.9299 1.2246 0.5384
O -0.5856 2.5306 0.6377
F -1.8919 0.8801 1.4901
H 0.8757 -0.9004 -2.8333
H 1.1870 0.3546 -1.5197
H -0.1117 -2.4095 -1.2264
H 0.8529 -1.7048 1.1422
H -0.8819 -1.4708 0.9064
H -1.3762 1.0281 -0.4335
H 0.1977 2.5685 1.2062